Bond strengths of C#CCC1=NOCC1, calculated (gas phase, 298.15 K, ±0.5 kcal/mol)

| bond | radicals formed | bond dissociation enthalpy (kcal/mol) |
| --- | --- | --- |
| C-C | [C]#C + [CH2]C1=NOCC1 | 109.8 |
| C-C | C#C[CH2] + [C]1=NOCC1 | 93.7 |
| C-H | [C]#CCC1=NOCC1 + [H] | 133.5 |
| C-H | C#C[CH]C1=NOCC1 + [H] | 78.3 |
| C-H | C#CCC1=NO[CH]C1 + [H] | 93.3 |
| C-H | C#CCC1=NOC[CH]1 + [H] | 83.4 |